## Computed bonds broken and formed (gas phase, 298.15 K, bond dissociation enthalpies in kJ/mol, ±2 kJ/mol)

FC(F)(F)c1cc(Cl)cc(S)n1 + CCl -> CSc1cc(Cl)cc(C(F)(F)F)n1 + Cl; broken S-H in FC(F)(F)c1cc(Cl)cc(S)n1 363.9, C-Cl in CCl 349.7; formed S-C in CSc1cc(Cl)cc(C(F)(F)F)n1 320.0, H-Cl in Cl 431.1; ΔH 713.6 - 751.1 = -37.5 kJ/mol

Fc1cc(-c2ccccc2)cc(S)n1 + N -> NS + Fc1cc(-c2ccccc2)ccn1; broken S-C in Fc1cc(-c2ccccc2)cc(S)n1 360.6, N-H in N 448.6; formed S-N in NS 278.6, C-H in Fc1cc(-c2ccccc2)ccn1 455.3; ΔH 809.2 - 733.9 = 75.3 kJ/mol